Enthalpies of isomers of C10H13ClN2O, calculated (isolated molecules, 298.15 K, ±0.03 eV)

isomer: relative enthalpy (eV)
N=C(CCN)OCc1ccc(Cl)cc1: 1.026
CN(Cc1ccncc1)C(=O)CCCl: 0.690
N[C@H](Cc1ccccc1)C(=O)NCCl: 0.129
Nc1ccc(CN(C=O)CCCl)cc1: 0.442
CN(C)CC(=O)Nc1cccc(Cl)c1: 0.662
Nc1ccc(CC(=O)NCCCl)cc1: 0.000
N[C@H](Cl)C(=O)NCCc1ccccc1: 0.103
CN(C)c1cccc(NC(=O)CCl)c1: 0.675